Conformers of CCCC(=C=O)CN, computed (isolated molecules, atoms numbered as in the SMILES, hydrogens last, from a machine-learned potential, ±0.004 eV)

conformer  shape                                                                      relative energy (eV)
1          C1-C2-C3-C4 63°; C2-C3-C4-C5 -116°; C3-C4-C7-N8 59°; C4-C7-N8-H18 67°      0.000
2          C1-C2-C3-C4 -62°; C2-C3-C4-C5 118°; C3-C4-C7-N8 -61°; C4-C7-N8-H18 -55°    0.001
3          C1-C2-C3-C4 -178°; C2-C3-C4-C5 -115°; C3-C4-C7-N8 58°; C4-C7-N8-H18 -175°  0.006
4          C1-C2-C3-C4 180°; C2-C3-C4-C5 4°; C3-C4-C7-N8 63°; C4-C7-N8-H18 68°        0.012
5          C1-C2-C3-C4 -66°; C2-C3-C4-C5 93°; C3-C4-C7-N8 63°; C4-C7-N8-H18 67°       0.030